Proton affinities (calculated, isolated molecules, 298.15 K, ±2 kJ/mol)

CC(=O)NCCC(CC(F)(F)F)C(=O)O

ion formed                       atom  proton affinity (kJ/mol)
CC(=[OH+])NCCC(CC(F)(F)F)C(=O)O  O     911

CC(=O)C1CCCC(Br)O1

ion formed              atom  proton affinity (kJ/mol)
CC(=[OH+])C1CCCC(Br)O1  O     848
CC(=O)C1CCCC(Br)[OH+]1  O     813